**Bond lengths and angles (computed, isolated molecules, atoms numbered as in the SMILES, hydrogens last)**

CNc1ccnc(/N=C/[C@@]2(C)CN[C@@H](C)C2)c1:

bond: length (Å)
C1-N2: 1.446
N2-C3: 1.373
C3:C4: 1.404
C4:C5: 1.379
C5:N6: 1.340
N6:C7: 1.332
C7-N8: 1.415
N8=C9: 1.273
C9-C10: 1.499
C10-C11: 1.518
C10-C12: 1.547
C12-N13: 1.456
N13-C14: 1.461
C14-C15: 1.513
C14-C16: 1.529
C7:C17: 1.394
C17:C3: 1.393
C16-C10: 1.557

angle: value (degrees)
C1-N2-C3: 120.9
N2-C3-C4: 120.4
N2-C3-C17: 122.4
C4-C3-C17: 117.2
C3-C4-C5: 118.9
C4-C5-N6: 124.6
C5-N6-C7: 116.1
N6-C7-N8: 119.3
N6-C7-C17: 124.3
N8-C7-C17: 116.3
C7-N8-C9: 116.8
N8-C9-C10: 122.6
C9-C10-C11: 112.2
C9-C10-C12: 108.3

CNc1ccnc(/N=C/[C@@]2(C)CN[C@H](C)C2)c1:

bond: length (Å)
C1-N2: 1.445
N2-C3: 1.371
C3:C4: 1.404
C4:C5: 1.379
C5:N6: 1.340
N6:C7: 1.332
C7-N8: 1.416
N8=C9: 1.273
C9-C10: 1.495
C10-C11: 1.521
C10-C12: 1.555
C12-N13: 1.458
N13-C14: 1.466
C14-C15: 1.512
C14-C16: 1.543
C7:C17: 1.394
C17:C3: 1.394
C16-C10: 1.554

angle: value (degrees)
C1-N2-C3: 121.1
N2-C3-C4: 120.5
N2-C3-C17: 122.3
C4-C3-C17: 117.2
C3-C4-C5: 118.9
C4-C5-N6: 124.6
C5-N6-C7: 116.1
N6-C7-N8: 119.4
N6-C7-C17: 124.3
N8-C7-C17: 116.2
C7-N8-C9: 117.1
N8-C9-C10: 123.0
C9-C10-C11: 112.3
C9-C10-C12: 110.2

CNc1ccnc(/N=C\[C@@]2(C)CN[C@@H](C)C2)c1:

bond: length (Å)
C1-N2: 1.445
N2-C3: 1.371
C3:C4: 1.403
C4:C5: 1.383
C5:N6: 1.338
N6:C7: 1.339
C7-N8: 1.400
N8=C9: 1.273
C9-C10: 1.512
C10-C11: 1.530
C10-C12: 1.576
C12-N13: 1.456
N13-C14: 1.463
C14-C15: 1.513
C14-C16: 1.536
C7:C17: 1.390
C17:C3: 1.395
C16-C10: 1.540

angle: value (degrees)
C1-N2-C3: 121.4
N2-C3-C4: 122.1
N2-C3-C17: 120.6
C4-C3-C17: 117.3
C3-C4-C5: 118.3
C4-C5-N6: 125.2
C5-N6-C7: 116.0
N6-C7-N8: 118.4
N6-C7-C17: 123.8
N8-C7-C17: 117.6
C7-N8-C9: 125.0
N8-C9-C10: 133.0
C9-C10-C11: 107.2
C9-C10-C12: 110.7